Computed conformers (isolated molecules, atoms numbered as in the SMILES, hydrogens last, machine-learned potential, ±0.1 kcal/mol):

C=C/C=C(/C(=O)OC(F)(F)F)c1ccc(F)cc1:

{"conformer": "1", "shape": "C1-C2-C3-C4 177°; C3-C4-C5-O6 -177°; C4-C5-O7-C8 -180°; C5-O7-C8-F9 62°; C3-C4-C12-C13 125°", "delta_e_kcal_per_mol": 0.00}
{"conformer": "2", "shape": "C1-C2-C3-C4 178°; C3-C4-C5-O6 -2°; C4-C5-O7-C8 180°; C5-O7-C8-F9 -179°; C3-C4-C12-C13 119°", "delta_e_kcal_per_mol": 0.34}
{"conformer": "3", "shape": "C1-C2-C3-C4 180°; C3-C4-C5-O6 0°; C4-C5-O7-C8 180°; C5-O7-C8-F9 61°; C3-C4-C12-C13 90°", "delta_e_kcal_per_mol": 0.71}
{"conformer": "4", "shape": "C1-C2-C3-C4 180°; C3-C4-C5-O6 179°; C4-C5-O7-C8 180°; C5-O7-C8-F9 61°; C3-C4-C12-C13 89°", "delta_e_kcal_per_mol": 0.82}
{"conformer": "5", "shape": "C1-C2-C3-C4 31°; C3-C4-C5-O6 179°; C4-C5-O7-C8 179°; C5-O7-C8-F9 62°; C3-C4-C12-C13 60°", "delta_e_kcal_per_mol": 4.25}

C=C/C=C(/C(=O)OC(F)(F)F)c1ccco1:

{"conformer": "1", "shape": "C1-C2-C3-C4 -179°; C3-C4-C5-O6 178°; C4-C5-O7-C8 179°; C5-O7-C8-F9 62°; C3-C4-C12-C13 -164°", "delta_e_kcal_per_mol": 0.00}
{"conformer": "2", "shape": "C1-C2-C3-C4 -179°; C3-C4-C5-O6 6°; C4-C5-O7-C8 180°; C5-O7-C8-F9 180°; C3-C4-C12-C13 -149°", "delta_e_kcal_per_mol": 1.06}
{"conformer": "3", "shape": "C1-C2-C3-C4 -175°; C3-C4-C5-O6 -166°; C4-C5-O7-C8 -177°; C5-O7-C8-F9 179°; C3-C4-C12-C13 47°", "delta_e_kcal_per_mol": 1.40}
{"conformer": "4", "shape": "C1-C2-C3-C4 179°; C3-C4-C5-O6 179°; C4-C5-O7-C8 -180°; C5-O7-C8-F9 180°; C3-C4-C12-C13 94°", "delta_e_kcal_per_mol": 2.59}

C=C/C=C(\C(=O)OC(F)(F)F)c1ccco1:

{"conformer": "1", "shape": "C1-C2-C3-C4 -179°; C3-C4-C5-O6 -31°; C4-C5-O7-C8 180°; C5-O7-C8-F9 -179°; C3-C4-C12-C13 175°", "delta_e_kcal_per_mol": 0.00}
{"conformer": "2", "shape": "C1-C2-C3-C4 179°; C3-C4-C5-O6 -150°; C4-C5-O7-C8 -179°; C5-O7-C8-F9 -63°; C3-C4-C12-C13 180°", "delta_e_kcal_per_mol": 0.17}
{"conformer": "3", "shape": "C1-C2-C3-C4 179°; C3-C4-C5-O6 31°; C4-C5-O7-C8 -179°; C5-O7-C8-F9 60°; C3-C4-C12-C13 36°", "delta_e_kcal_per_mol": 1.24}